**Reaction thermochemistry (calculated, gas phase, 298.15 K, from a machine-learned potential, ±3 kJ/mol)**

| reaction | type | ΔH (kJ/mol) | Gibbs energy of reaction (kJ/mol) |
| --- | --- | --- | --- |
| O=[N+]([O-])C=CCc1ccco1 + 3 [H][H] -> NC=CCc1ccco1 + 2 O | reduction of the nitro group with hydrogen | -457.7 | -443.7 |
| O=[N+]([O-])C=CCc1ccco1 + Cl -> O=[N+]([O-])CC(Cl)Cc1ccco1 | addition of hydrogen chloride to the C=C bond | -62.5 | -15.4 |
| O=[N+]([O-])C=CCc1ccco1 + Cl -> O=[N+]([O-])C(Cl)CCc1ccco1 | addition of hydrogen chloride to the C=C bond | -47.6 | -1.2 |
| O=[N+]([O-])C=CCc1ccco1 + Br -> O=[N+]([O-])C(Br)CCc1ccco1 | addition of hydrogen bromide to the C=C bond | -57.6 | -10.7 |
| NCc1cnc(Br)s1 + C -> CN + Cc1cnc(Br)s1 | exchange of groups with methane | 17.8 | 9.5 |
| NCc1cnc(Br)s1 + ClCl -> NCc1sc(Br)nc1Cl + Cl | chlorination of the aromatic ring | -117.1 | -115.0 |
| NCc1cnc(Br)s1 + Cl -> NCc1cnc(Cl)s1 + Br | exchange of bromine for chlorine | 4.8 | 4.8 |
| NCc1cnc(Br)s1 + ClCl -> NC(Cl)c1cnc(Br)s1 + Cl | chlorination of a saturated carbon | -138.1 | -133.9 |
| NCC1(N)COCO1 + ClCl -> NCC1(N)OCOC1Cl + Cl | chlorination of a saturated carbon | -129.8 | -127.8 |
| NCC1(N)COCO1 + C -> CC1(N)COCO1 + CN | exchange of groups with methane | 26.7 | 16.5 |
| NCC1(N)COCO1 + ClCl -> NC(Cl)C1(N)COCO1 + Cl | chlorination of a saturated carbon | -140.0 | -136.1 |
| CS(=O)C=Cc1cccc(N)c1 + O[N+](=O)[O-] -> CS(=O)C=Cc1cccc(N)c1[N+](=O)[O-] + O | nitration of the aromatic ring with nitric acid | -111.2 | -103.4 |
| CS(=O)C=Cc1cccc(N)c1 + Br -> CS(=O)CC(Br)c1cccc(N)c1 | addition of hydrogen bromide to the C=C bond | -59.6 | -12.2 |
| CS(=O)C=Cc1cccc(N)c1 + O -> CS(=O)CC(O)c1cccc(N)c1 | addition of water to the C=C bond | -45.8 | 4.2 |
| CS(=O)C=Cc1cccc(N)c1 + ClCl -> Nc1cccc(C=CS(=O)CCl)c1 + Cl | chlorination of a saturated carbon | -105.2 | -102.3 |
| C=CCC(=O)c1cccc(C(=O)OC)c1 + Br -> COC(=O)c1cccc(C(=O)CC(C)Br)c1 | addition of hydrogen bromide to the C=C bond | -84.1 | -37.5 |
| C=CCC(=O)c1cccc(C(=O)OC)c1 + CO -> C=CCC(O)(OC)c1cccc(C(=O)OC)c1 | addition of methanol to the carbonyl group | -41.7 | 13.7 |
| C=CCC(=O)c1cccc(C(=O)OC)c1 + O -> COC(=O)c1cccc(C(=O)CC(C)O)c1 | addition of water to the C=C bond | -58.8 | -9.2 |
| C=CCC(=O)c1cccc(C(=O)OC)c1 + C=CC=C -> COC(=O)c1cccc(C(=O)CC2CC=CCC2)c1 | Diels-Alder reaction with 1,3-butadiene | -171.2 | -107.2 |
| CC(=O)c1c(C)cccc1[N+](=O)[O-] + CN -> CN=C(C)c1c(C)cccc1[N+](=O)[O-] + O | imine formation with methylamine | -11.1 | -5.9 |
| CC(=O)c1c(C)cccc1[N+](=O)[O-] + O[N+](=O)[O-] -> CC(=O)c1c(C)ccc([N+](=O)[O-])c1[N+](=O)[O-] + O | nitration of the aromatic ring with nitric acid | -82.0 | -75.9 |
| CC(=O)c1c(C)cccc1[N+](=O)[O-] + C -> CC=O + Cc1cccc([N+](=O)[O-])c1C | exchange of groups with methane | 28.4 | 19.2 |
| CC(=O)c1c(C)cccc1[N+](=O)[O-] + O -> Cc1cccc([N+](=O)[O-])c1C(C)(O)O | hydration of the carbonyl group | 1.0 | 53.8 |
| C#CC1(C(C)c2cnccn2)CCCC(NO)C1 + ClCl -> C#CC1(C(C)c2cnccn2)CCC(Cl)C(NO)C1 + Cl | chlorination of a saturated carbon | -138.0 | -134.6 |
| C#CC1(C(C)c2cnccn2)CCCC(NO)C1 + C -> C#CC1(Cc2cnccn2)CCCC(NO)C1 + CC | exchange of groups with methane | 9.1 | 3.9 |
| C#CC1(C(C)c2cnccn2)CCCC(NO)C1 + ClCl -> C#CC1(C(C)c2cnccn2)CCCC(NO)C1Cl + Cl | chlorination of a saturated carbon | -121.5 | -116.4 |
| C#CC(O)C(c1nnon1)c1nnon1 + [H][H] -> C=CC(O)C(c1nnon1)c1nnon1 | hydrogenation of the C#C bond to C=C | -182.6 | -147.7 |
| C#CC(O)C(c1nnon1)c1nnon1 -> C#CC(=O)C(c1nnon1)c1nnon1 + [H][H] | loss of hydrogen from the alcohol | 87.0 | 47.9 |
| C#CC(O)C(c1nnon1)c1nnon1 + ClCl -> C#CC(O)(Cl)C(c1nnon1)c1nnon1 + Cl | chlorination of a saturated carbon | -114.3 | -110.6 |
| C#CC(O)C(c1nnon1)c1nnon1 + C -> C#CC(C)O + C(c1nnon1)c1nnon1 | exchange of groups with methane | 9.3 | -1.6 |